## Tautomeric equilibria (computed, isolated molecules, 298.15 K, machine-learned potential, ±2 kJ/mol)

tautomer A: tautomer B; ΔH (A to B) (kJ/mol); ΔG (A to B) (kJ/mol); B at equilibrium (%)
CC(C)CN=C(O)C(N)=CO: CC(C)CNC(=O)C(N)C=O; -73.6; -71.9; >99
CC(C)CN=C(O)C(N)C=O: CC(C)CNC(=O)C(N)C=O; -57.8; -58.2; >99
CC(C)CN=C(O)C(=N)CO: CC(C)CNC(=O)C(N)C=O; -69.4; -69.6; >99
CC(C)CNC(=O)C(N)=CO: CC(C)CNC(=O)C(N)C=O; 2.3; 1.0; 40
CC(C)CNC(O)C(=N)CN: CC(C)CNC(=O)C(N)CN; -101.6; -101.0; >99
CC(C)CNC(O)C(N)=CN: CC(C)CNC(=O)C(N)CN; -109.4; -108.1; >99
CC(C)CN=C(O)C(N)CN: CC(C)CNC(=O)C(N)CN; -62.6; -63.2; >99
CC(C)CNC(O)=C(N)CN: CC(C)CNC(=O)C(N)CN; -112.9; -112.3; >99
CC(C)CNC(O)C(=N)Cc1ccccc1: CC(C)CNC(=O)C(N)Cc1ccccc1; -99.2; -97.3; >99
CC(C)CNC(O)C(N)=Cc1ccccc1: CC(C)CNC(=O)C(N)Cc1ccccc1; -113.8; -112.0; >99
CC(C)CNC(O)=C(N)Cc1ccccc1: CC(C)CNC(=O)C(N)Cc1ccccc1; -112.5; -111.2; >99
CC(C)CN=C(O)C(N)Cc1ccccc1: CC(C)CNC(=O)C(N)Cc1ccccc1; -63.3; -61.8; >99
CC(C)CNC(O)C(=N)O: CC(C)CNC(=O)C(N)O; -63.0; -64.4; >99
CC(C)CNC(O)=C(N)O: CC(C)CNC(=O)C(N)O; -124.4; -125.2; >99
CC(C)CN=C(O)C(N)O: CC(C)CNC(=O)C(N)O; -56.3; -57.4; >99
CC(C)CNC(O)C(N)=O: CC(C)CNC(=O)C(N)O; -11.6; -12.6; >99
CC(C)CNC(O)=C(N)S(C)(=O)=O: CC(C)CNC(=O)C(N)S(C)(=O)=O; -63.1; -63.6; >99
CC(C)CNC(O)C(=N)S(C)(=O)=O: CC(C)CNC(=O)C(N)S(C)(=O)=O; -121.1; -120.4; >99
CC(C)CN=C(O)C(N)S(C)(=O)=O: CC(C)CNC(=O)C(N)S(C)(=O)=O; -56.0; -56.3; >99
CC(C)CN=C(O)C(N)=[N+]([O-])O: CC(C)CNC(=O)C(N)[N+](=O)[O-]; -70.2; -71.8; >99
CC(C)CNC(O)=C(N)[N+](=O)[O-]: CC(C)CNC(=O)C(N)[N+](=O)[O-]; -35.2; -38.0; >99
CC(C)CNC(O)C(=N)[N+](=O)[O-]: CC(C)CNC(=O)C(N)[N+](=O)[O-]; -128.0; -128.0; >99
CC(C)CN=C(O)C(N)[N+](=O)[O-]: CC(C)CNC(=O)C(N)[N+](=O)[O-]; -67.5; -67.7; >99